# Enthalpies of homolysis of Cc1c(O)ccnc1N (calculated, gas phase, 298.15 K, from a machine-learned potential, ±0.02 eV)

bond	radicals formed	enthalpy of homolysis (eV)
C-C	methyl radical, [CH3] + Nc1[c]c(O)ccn1	4.549
C-O	Cc1[c]ccnc1N + hydroxyl radical, [OH]	4.875
C-N	Cc1[c]nccc1O + amino radical, [NH2]	4.545
C-H	[CH2]c1c(O)ccnc1N + hydrogen atom, [H]	3.869
O-H	Cc1c([O])ccnc1N + hydrogen atom, [H]	3.988
C-H	Cc1c(O)[c]cnc1N + hydrogen atom, [H]	4.972
C-H	Cc1c(O)c[c]nc1N + hydrogen atom, [H]	4.669
N-H	Cc1c(O)ccnc1[NH] + hydrogen atom, [H]	4.131